**Conformers of CC(C)[C@@]1(CO)CCc2ocnc2C1, calculated (gas phase, atoms numbered as in the SMILES, hydrogens last, from a machine-learned potential, ±0.4 kJ/mol)**

conformer,shape,relative energy (kJ/mol)
1,C1-C2-C4-C5 68°; C2-C4-C5-O6 65°; C4-C5-O6-H24 -178°,0.0
2,C1-C2-C4-C5 -45°; C2-C4-C5-O6 -51°; C4-C5-O6-H24 -165°,2.3
3,C1-C2-C4-C5 69°; C2-C4-C5-O6 61°; C4-C5-O6-H24 76°,2.9
4,C1-C2-C4-C5 -44°; C2-C4-C5-O6 -57°; C4-C5-O6-H24 -166°,5.4
5,C1-C2-C4-C5 -74°; C2-C4-C5-O6 -61°; C4-C5-O6-H24 -70°,7.9